Proton affinities, calculated (isolated molecules, 298.15 K, from a machine-learned potential, ±0.5 kcal/mol)

**C[Si](C)(C)C1CCS1**

ion formed	atom	proton affinity (kcal/mol)
C[Si](C)(C)C1CC[SH+]1	S	207.1

**C[Si](C)(C)C1CNC1**

ion formed	atom	proton affinity (kcal/mol)
C[Si](C)(C)C1C[NH2+]C1	N	230.2

**Cc1[nH]cnc1O**

ion formed	atom	proton affinity (kcal/mol)
Cc1[nH]c[nH+]c1O	N	225.1
Cc1[nH]cnc1[OH2+]	O	181.2

**Cc1c(O)ccnc1N**

ion formed	atom	proton affinity (kcal/mol)
Cc1c(O)cc[nH+]c1N	N	231.8
Cc1c(O)ccnc1[NH3+]	N	211.5
Cc1c([OH2+])ccnc1N	O	175.4

**Cc1c[nH]nn1**

ion formed	atom	proton affinity (kcal/mol)
Cc1c[nH]n[nH+]1	N	218.5
Cc1c[nH][nH+]n1	N	205.4

**Cc1cc(B(O)O)co1**

ion formed	atom	proton affinity (kcal/mol)
Cc1cc(B(O)[OH2+])co1	O	186.0

**Cc1cc(C#N)co1**

ion formed	atom	proton affinity (kcal/mol)
Cc1cc(C#[NH+])co1	N	194.2

**Cc1cc(C(=O)O)co1**

ion formed	atom	proton affinity (kcal/mol)
Cc1cc(C(O)=[OH+])co1	O	198.7